Geometry and vibrations (computed, gas phase, Å, at the energy minimum):

OCC[C@]12CCCC[C@H]1CCC[C@@H](CO)N2, C13H25NO2

Frequencies (harmonic, cm-1): 61, 73, 94, 115, 145, 150, 184, 203, 221, 244, 255, 281, 318, 320, 343, 367, 395, 412, 430, 472, 497, 500, 506, 558, 609, 664, 708, 730, 792, 811, 821, 851, 861, 877, 889, 901, 929, 937, 955, 974, 987, 995, 1015, 1036, 1049, 1063, 1086, 1107, 1109, 1120, 1126, 1131, 1147, 1159, 1172, 1190, 1207, 1217, 1250, 1263, 1269, 1275, 1286, 1294, 1306, 1310, 1331, 1338, 1355, 1368, 1375, 1383, 1384, 1390, 1392, 1398, 1403, 1404, 1409, 1452, 1474, 1480, 1487, 1495, 1498, 1499, 1502, 1507, 1511, 1513, 1533, 1537, 2991, 2997, 3006, 3012, 3014, 3021, 3024, 3027, 3028, 3031, 3034, 3047, 3061, 3063, 3068, 3070, 3073, 3077, 3077, 3080, 3082, 3093, 3523, 3533, 3873
Zero-point energy: 10.287 eV
Entropy at 298.15 K (vibrations below 60 cm^-1 counted as 60): 512.3 J/(mol K)
Rotational constants (GHz): 0.693, 0.470, 0.327

41
C13H25NO2
O -0.2798 2.8652 1.6224
C 0.2555 3.0023 0.3204
C -0.1125 1.8476 -0.6013
C 0.3626 0.4519 -0.1523
C 1.8621 0.4371 0.1689
C 2.7514 0.6468 -1.0489
C 2.4573 -0.4163 -2.0998
C 0.9841 -0.3790 -2.4845
C 0.0489 -0.5667 -1.2799
C 0.0433 -2.0219 -0.7890
C -1.3257 -2.4811 -0.2905
C -1.7770 -1.8688 1.0297
C -1.6918 -0.3435 1.1000
C -2.4149 0.1753 2.3310
O -1.7850 -0.3909 3.4755
N -0.3090 0.1432 1.1269
H -0.2653 1.9071 1.7975
H -0.1401 3.9289 -0.0974
H 1.3453 3.1134 0.3635
H -1.2012 1.8153 -0.7032
H 0.2835 2.0706 -1.5928
H 2.0684 1.1765 0.9439
H 2.1052 -0.5387 0.6030
H 3.7987 0.6104 -0.7466
H 2.5814 1.6400 -1.4738
H 3.0787 -0.2671 -2.9839
H 2.7110 -1.4010 -1.6959
H 0.7610 -1.1534 -3.2212
H 0.7743 0.5760 -2.9715
H -0.9646 -0.3486 -1.6357
H 0.3367 -2.6683 -1.6196
H 0.7934 -2.1771 -0.0081
H -1.3221 -3.5675 -0.1800
H -2.0633 -2.2534 -1.0663
H -1.1765 -2.2683 1.8509
H -2.8071 -2.1755 1.2287
H -2.1933 0.0952 0.2331
H -2.3510 1.2645 2.3508
H -3.4682 -0.1200 2.2913
H -2.0053 0.1440 4.2381
H 0.2513 -0.5039 1.6662

OCC[C@]12CCCC[C@@H]1CCC[C@@H](CO)N2, C13H25NO2

Frequencies (harmonic, cm-1): 58, 69, 96, 114, 137, 146, 194, 210, 226, 234, 247, 285, 289, 303, 335, 355, 394, 412, 416, 460, 492, 508, 537, 552, 578, 607, 694, 703, 758, 808, 819, 846, 866, 878, 884, 900, 932, 960, 970, 983, 997, 1004, 1026, 1058, 1071, 1082, 1093, 1108, 1110, 1121, 1128, 1141, 1155, 1162, 1177, 1183, 1225, 1238, 1247, 1254, 1264, 1272, 1281, 1303, 1306, 1307, 1321, 1340, 1350, 1370, 1372, 1375, 1385, 1389, 1391, 1392, 1401, 1403, 1410, 1457, 1478, 1488, 1490, 1494, 1498, 1502, 1510, 1511, 1513, 1515, 1522, 1540, 2971, 2986, 2998, 3001, 3012, 3018, 3022, 3028, 3034, 3041, 3053, 3062, 3063, 3065, 3071, 3075, 3077, 3082, 3085, 3086, 3096, 3104, 3481, 3561, 3865
Zero-point energy: 10.286 eV
Entropy at 298.15 K (vibrations below 60 cm^-1 counted as 60): 515.6 J/(mol K)
Rotational constants (GHz): 0.732, 0.425, 0.315

41
C13H25NO2
O -1.5480 -2.8257 0.2298
C -1.7862 -2.0958 -0.9586
C -0.7365 -1.0215 -1.2178
C -0.6158 0.0522 -0.1184
C -1.9974 0.5967 0.2725
C -2.6906 1.3513 -0.8531
C -1.8328 2.5259 -1.3025
C -0.4304 2.0671 -1.6785
C 0.2568 1.2574 -0.5719
C 1.6791 0.8827 -1.0049
C 2.7138 0.8373 0.1205
C 2.2654 0.1251 1.4002
C 1.2885 -1.0304 1.1830
C 1.3708 -2.0419 2.3151
O 2.7029 -2.5307 2.3802
N -0.1158 -0.6094 1.1081
H -1.1550 -2.1866 0.8485
H -2.7870 -1.6496 -0.9390
H -1.7728 -2.8086 -1.7838
H 0.2249 -1.5191 -1.3465
H -0.9668 -0.5465 -2.1725
H -2.6177 -0.2197 0.6431
H -1.8540 1.2867 1.1127
H -3.6675 1.6992 -0.5148
H -2.8727 0.6807 -1.6968
H -1.7637 3.2468 -0.4822
H -2.2970 3.0449 -2.1423
H 0.1952 2.9332 -1.9052
H -0.4678 1.4720 -2.5957
H 0.3285 1.9161 0.3053
H 2.0201 1.6120 -1.7432
H 1.6621 -0.0721 -1.5321
H 3.0062 1.8582 0.3759
H 3.6127 0.3509 -0.2634
H 1.7807 0.8355 2.0774
H 3.1443 -0.2503 1.9237
H 1.5389 -1.5659 0.2658
H 0.6648 -2.8504 2.1173
H 1.0890 -1.5564 3.2578
H 2.7251 -3.2635 2.9965
H -0.2945 0.0119 1.8904